Computed effects of one substituent (gas phase, 298.15 K, from a machine-learned potential, ±0.02 eV)

Bond dissociation enthalpy

substituent: molecule; product; bond dissociation enthalpy (eV)
- methoxycarbonyl: COC(=O)c1nccc(OC)n1; COC(=O)c1nc[c]c(OC)n1 + [H]; 5.031
- acetoxy: COc1ccnc(OC(C)=O)n1; COc1[c]cnc(OC(C)=O)n1 + [H]; 5.073
- dimethylamino: COc1ccnc(N(C)C)n1; COc1[c]cnc(N(C)C)n1 + [H]; 5.083
- aminomethyl: COc1ccnc(CN)n1; COc1[c]cnc(CN)n1 + [H]; 5.036
- tert-butyl: COc1ccnc(C(C)(C)C)n1; COc1[c]cnc(C(C)(C)C)n1 + [H]; 5.028

- methoxycarbonyl: COCC(=O)NCC(=O)OC; CO[CH]C(=O)NCC(=O)OC + [H]; 3.865
- ethyl: CCCNC(=O)COC; CCCNC(=O)[CH]OC + [H]; 3.882
- vinyl: C=CCNC(=O)COC; C=CCNC(=O)[CH]OC + [H]; 3.880
- formyl: COCC(=O)NCC=O; CO[CH]C(=O)NCC=O + [H]; 3.857
- chloro: COCC(=O)NCCl; CO[CH]C(=O)NCCl + [H]; 3.838

Proton affinity

substituent: molecule; product; proton affinity (eV)
- 2-hydroxyethyl: N#CC(CCN)CCO; [NH+]#CC(CCN)CCO; 8.665
- acetyl: CC(=O)C(C#N)CCN; CC(=O)C(C#[NH+])CCN; 8.322
- ethynyl: C#CC(C#N)CCN; C#CC(C#[NH+])CCN; 8.371
- amino: N#CC(N)CCN; [NH+]#CC(N)CCN; 8.448
- vinyl: C=CC(C#N)CCN; C=CC(C#[NH+])CCN; 8.514